Heats of reaction, computed (gas phase, 298.15 K, machine-learned potential, ±3 kJ/mol)

reaction	type	reaction enthalpy (kJ/mol)
CC(C)C=CCCN + water, O → CC(C)CC(O)CCN	addition of water to the C=C bond	-46
CC(C)C=CCS(C)(=O)=O + hydrogen chloride, Cl → CC(C)C(Cl)CCS(C)(=O)=O	addition of hydrogen chloride to the C=C bond	-61
CC(C)C=CCc1ccccc1 + hydrogen bromide, Br → CC(C)CC(Br)Cc1ccccc1	addition of hydrogen bromide to the C=C bond	-76
CC(C)CC=CC#N + methane, C → C=CCC(C)C + acetonitrile, CC#N	exchange of groups with methane	21
CC(C)CC=CC(=O)N=[N+]=[N-] + methane, C → propane, CCC + CCC=CC(=O)N=[N+]=[N-]	exchange of groups with methane	19
CC(C)CC=CC(=O)O + methanol, CO → COC(=O)C=CCC(C)C + water, O	esterification with methanol	-21
CC(C)CC=CC(C)(C)C + chlorine, ClCl → CC(CCl)CC=CC(C)(C)C + hydrogen chloride, Cl	chlorination of a saturated carbon	-123
CC(C)CC=CC(F)(F)F + hydrogen chloride, Cl → CC(C)CC(Cl)CC(F)(F)F	addition of hydrogen chloride to the C=C bond	-65